Computed bonds broken and formed (isolated molecules, 298.15 K, bond dissociation enthalpies in kJ/mol, ±2 kJ/mol)

CC(C)CC(=O)NCC(=O)O + BrBr (bromine) -> O=C(O)CNBr + CC(C)CC(=O)Br: ΔH 102 kJ/mol
  broken: N-C in CC(C)CC(=O)NCC(=O)O 407, Br-Br in BrBr (bromine) 192
  formed: N-Br in O=C(O)CNBr 205, C-Br in CC(C)CC(=O)Br 292